Relaxed molecules: calculated positions (Å); atoms in no particular order

atom x y z
H1 1.89 2.33 1.13
H2 -0.15 -0.38 -1.41
N3 -0.22 2.05 -0.10
H4 -1.32 -0.73 0.78
C5 -0.53 -2.62 0.13
F6 2.36 0.38 1.41
H7 0.21 -1.15 1.52
C8 1.94 1.41 0.57
H9 -1.06 -3.21 0.88
H10 1.37 -0.80 -0.64
H11 -1.76 0.84 -1.01
H12 2.69 1.49 -0.22
C13 -0.35 -1.18 0.58
C14 -1.52 1.87 -0.71
H15 -2.28 2.21 -0.01
C16 0.60 1.08 -0.02
H17 0.44 -3.09 -0.04
H18 -1.09 -2.67 -0.80
C19 0.39 -0.35 -0.46
H20 -1.59 2.51 -1.58

Bonds of each atom but hydrogen, with their lengths:
N3: C14 1.45, C16 1.27
C5: H9 1.09, C13 1.52, H17 1.09, H18 1.09
F6: C8 1.39
C8: H1 1.08, F6 1.39, H12 1.09, C16 1.50
C13: H4 1.09, C5 1.52, H7 1.09, C19 1.52
C14: N3 1.45, H11 1.10, H15 1.09, H20 1.08
C16: N3 1.27, C8 1.50, C19 1.51
C19: H2 1.09, H10 1.09, C13 1.52, C16 1.51

Double bond: N3=C16

SMILES: CCC/C(CF)=N\C

Atoms in the order of the SMILES: C5, C13, C19, C16, C8, F6, N3, C14


atom x y z
C1 0.59 -0.17 0.58
O2 -2.06 2.89 -1.55
H3 0.96 0.47 -1.41
H4 0.86 -1.51 3.55
H5 -1.30 1.56 0.16
C6 0.01 -0.91 1.55
O7 -0.10 -1.67 -2.04
H8 3.01 -0.09 2.63
O9 1.84 0.22 0.95
C10 0.12 0.31 -0.75
N11 -1.17 2.09 -1.72
O12 -1.99 -0.77 -1.21
O13 -0.69 1.73 -2.78
H14 -0.98 -1.35 1.51
C15 -0.80 -0.75 -1.36
H16 -0.74 -2.32 -2.37
C17 2.05 -0.30 2.19
C18 0.97 -1.00 2.61
N19 -0.59 1.57 -0.56

Bonds of each atom but hydrogen, with their lengths:
C1: C6 1.35, O9 1.36, C10 1.49
O2: N11 1.21
C6: C1 1.35, H14 1.08, C18 1.43
O7: C15 1.34, H16 0.97
O9: C1 1.36, C17 1.36
C10: C1 1.49, H3 1.08, C15 1.53, N19 1.46
N11: O2 1.21, O13 1.22, N19 1.40
O12: C15 1.20
O13: N11 1.22
C15: O7 1.34, C10 1.53, O12 1.20
C17: H8 1.08, O9 1.36, C18 1.35
C18: H4 1.08, C6 1.43, C17 1.35
N19: H5 1.01, C10 1.46, N11 1.40

Double bonds: O2=N11, O12=C15
Aromatic bonds: C1:C6, C1:O9, C6:C18, O9:C17, C17:C18

SMILES: O=C(O)[C@@H](N[N+](=O)[O-])c1ccco1

Atoms in the order of the SMILES: O12, C15, O7, C10, N19, N11, O2, O13, C1, C6, C18, C17, O9


atom x y z
C1 -0.41 -0.29 0.59
H2 1.22 2.88 5.44
H3 0.17 -2.30 -0.12
C4 -0.62 -0.43 -3.04
C5 0.67 0.46 2.71
H6 1.46 -1.46 0.86
H7 -1.17 0.36 -4.91
C8 -0.12 -0.31 -1.95
H9 1.28 0.54 -0.56
C10 0.47 -0.17 -0.65
H11 -2.28 -0.85 -4.27
C12 0.56 -1.37 0.26
C13 0.87 1.41 3.76
H14 -0.73 -1.35 -4.94
H15 1.25 -0.44 2.76
H16 -0.79 1.56 1.69
C17 -0.20 0.65 1.71
C18 1.06 2.19 4.66
H19 -1.45 -0.50 0.35
C20 -1.23 -0.58 -4.36

Bonds of each atom but hydrogen, with their lengths:
C1: C10 1.53, C12 1.49, C17 1.48, H19 1.09
C4: C8 1.21, C20 1.46
C5: C13 1.43, H15 1.07, C17 1.34
C8: C4 1.21, C10 1.43
C10: C1 1.53, C8 1.43, H9 1.08, C12 1.51
C12: C1 1.49, H3 1.08, H6 1.09, C10 1.51
C13: C5 1.43, C18 1.21
C17: C1 1.48, C5 1.34, H16 1.08
C18: H2 1.05, C13 1.21
C20: C4 1.46, H7 1.09, H11 1.09, H14 1.09

Double bond: C5=C17
Triple bonds: C4#C8, C13#C18

SMILES: C#C/C=C/[C@@H]1C[C@H]1C#CC

Atoms in the order of the SMILES: C18, C13, C5, C17, C1, C12, C10, C8, C4, C20